Relaxed molecules: calculated positions (Å); atoms in no particular order

| atom | x (Å) | y (Å) | z (Å) |
| --- | --- | --- | --- |
| H1 | 1.464 | -0.559 | 1.449 |
| H2 | 0.873 | -1.882 | 0.422 |
| C3 | -0.062 | 1.316 | 0.373 |
| C4 | -1.825 | -0.041 | -0.209 |
| H5 | -1.959 | 1.572 | 1.379 |
| C6 | -1.350 | 1.060 | 0.650 |
| H7 | 0.524 | 1.059 | -1.653 |
| O8 | 1.622 | -0.233 | -0.597 |
| C9 | 1.634 | -1.103 | 0.518 |
| H10 | 0.572 | 2.060 | 0.829 |
| C11 | 0.389 | 0.428 | -0.767 |
| C12 | -0.822 | -0.448 | -1.001 |
| H13 | -0.850 | -1.231 | -1.743 |
| H14 | 2.617 | -1.562 | 0.543 |
| H15 | -2.828 | -0.436 | -0.193 |

SMILES: COC1C=CC=C1

---

| atom | x (Å) | y (Å) | z (Å) |
| --- | --- | --- | --- |
| H1 | 4.678 | 0.916 | 1.570 |
| C2 | 4.034 | 1.490 | 0.931 |
| O3 | 3.027 | 0.803 | 0.332 |
| H4 | 4.683 | 3.564 | 0.900 |
| N5 | -1.848 | -0.967 | 0.194 |
| C6 | 2.332 | 1.696 | -0.427 |
| C7 | -2.571 | -2.299 | -1.737 |
| H8 | -1.539 | -0.575 | 3.379 |
| H9 | -4.592 | -2.842 | -1.890 |
| C10 | 0.741 | -0.039 | -1.147 |
| H11 | 0.682 | 1.973 | -1.767 |
| H12 | -2.460 | 0.422 | 2.230 |
| H13 | -2.437 | -0.161 | 0.068 |
| C14 | 2.891 | 2.936 | -0.313 |
| C15 | 1.188 | 1.227 | -1.165 |
| C16 | -1.505 | -0.063 | 2.422 |
| H17 | -0.725 | 0.696 | 2.472 |
| H18 | 1.213 | -0.794 | -0.530 |
| O19 | -0.240 | -1.875 | 1.513 |
| H20 | -2.304 | -2.725 | -2.698 |
| C21 | -1.438 | -1.665 | -0.989 |
| C22 | -1.125 | -1.055 | 1.354 |
| C23 | -3.826 | -2.364 | -1.299 |
| H24 | -4.110 | -1.957 | -0.338 |
| H25 | 2.547 | 3.829 | -0.803 |
| H26 | -0.717 | -2.416 | -0.669 |
| C27 | 4.002 | 2.798 | 0.576 |
| S28 | -0.577 | -0.553 | -2.171 |

SMILES: C=C[C@H](NC(C)=O)S/C=C/c1ccco1

---

| atom | x (Å) | y (Å) | z (Å) |
| --- | --- | --- | --- |
| C1 | -1.430 | -0.586 | -0.385 |
| H2 | 2.593 | 0.017 | 1.313 |
| C3 | 2.197 | 0.706 | 0.580 |
| C4 | -1.639 | -0.833 | -2.786 |
| C5 | 0.262 | -1.787 | -1.632 |
| H6 | 2.342 | 2.418 | 1.986 |
| H7 | -3.065 | -0.230 | 0.984 |
| C8 | -2.131 | -0.372 | -1.577 |
| C9 | 0.819 | 1.252 | 0.866 |
| N10 | 0.500 | -2.416 | -5.070 |
| C11 | -0.435 | -1.541 | -2.817 |
| H12 | 0.027 | 0.489 | 4.159 |
| C13 | -1.993 | -0.106 | 0.886 |
| H14 | -1.944 | 0.608 | 2.825 |
| H15 | 2.454 | 0.490 | -0.446 |
| H16 | 2.164 | 2.895 | 0.240 |
| H17 | 1.635 | 1.089 | 3.486 |
| C18 | 0.068 | 0.811 | 2.075 |
| H19 | 0.203 | 1.437 | -0.001 |
| H20 | 0.294 | -1.518 | 0.490 |
| C21 | 0.609 | 0.803 | 3.304 |
| H22 | -3.066 | 0.171 | -1.552 |
| C23 | -1.344 | 0.420 | 1.941 |
| H24 | -2.177 | -0.655 | -3.705 |
| C25 | 2.033 | 2.134 | 0.992 |
| C26 | -0.238 | -1.314 | -0.429 |
| H27 | 1.181 | -2.353 | -1.661 |
| C28 | 0.081 | -2.026 | -4.064 |

SMILES: C=C(/C=C\c1ccc(C#N)cc1)C1CC1

---

| atom | x (Å) | y (Å) | z (Å) |
| --- | --- | --- | --- |
| H1 | 3.047 | -2.065 | -1.340 |
| N2 | -1.496 | 0.849 | -0.364 |
| C3 | -2.742 | 1.602 | -0.340 |
| C4 | -0.904 | 0.668 | 0.743 |
| C5 | 2.598 | -1.642 | -0.440 |
| H6 | -0.680 | -0.074 | 3.366 |
| H7 | -1.395 | 1.466 | 3.873 |
| H8 | -3.491 | 1.113 | 0.286 |
| H9 | 0.222 | -2.429 | -2.474 |
| C10 | -0.202 | -1.960 | -1.584 |
| H11 | 0.210 | 1.445 | 3.120 |
| H12 | -1.128 | -1.460 | -1.859 |
| H13 | 2.426 | -2.462 | 0.259 |
| H14 | 1.162 | 0.536 | 1.254 |
| H15 | -3.123 | 1.676 | -1.354 |
| H16 | 0.272 | -0.942 | 1.498 |
| H17 | 1.853 | 0.272 | -2.928 |
| H18 | 3.329 | -0.967 | 0.007 |
| C19 | 0.382 | -0.093 | 0.815 |
| C20 | -0.776 | 0.983 | 3.124 |
| H21 | 0.466 | 1.175 | -2.295 |
| H22 | 2.066 | 1.373 | -1.569 |
| Si23 | 1.003 | -0.744 | -0.847 |
| H24 | -0.439 | -2.756 | -0.875 |
| C25 | 1.381 | 0.653 | -2.021 |
| O26 | -1.448 | 1.176 | 1.888 |
| H27 | -2.592 | 2.607 | 0.057 |

SMILES: C/N=C(/C[Si](C)(C)C)OC

---

| atom | x (Å) | y (Å) | z (Å) |
| --- | --- | --- | --- |
| H1 | 0.867 | 0.145 | -3.421 |
| H2 | 2.778 | 1.108 | 2.590 |
| C3 | -1.321 | 0.369 | 0.693 |
| C4 | 1.056 | -2.116 | -0.912 |
| C5 | -0.399 | -0.276 | -0.292 |
| H6 | -2.277 | -0.158 | 0.713 |
| H7 | -0.702 | 2.421 | 0.303 |
| C8 | 0.550 | 0.762 | 2.351 |
| C9 | 0.220 | -1.492 | 0.002 |
| C10 | -0.880 | 0.553 | 2.185 |
| H11 | 0.056 | -1.955 | 0.966 |
| C12 | 1.734 | 0.951 | 2.479 |
| H13 | 2.017 | -1.889 | -4.024 |
| C14 | -1.683 | 1.884 | 2.174 |
| H15 | 2.261 | -3.134 | -2.956 |
| H16 | -1.247 | 2.719 | 2.714 |
| H17 | -2.703 | 1.715 | 2.517 |
| C18 | 1.296 | -1.538 | -2.161 |
| H19 | 1.535 | -3.052 | -0.657 |
| H20 | -1.225 | -0.212 | 2.879 |
| C21 | -1.591 | 1.887 | 0.636 |
| C22 | -0.147 | 0.296 | -1.535 |
| C23 | 0.685 | -0.322 | -2.461 |
| H24 | -0.608 | 1.242 | -1.792 |
| H25 | -2.455 | 2.230 | 0.070 |
| N26 | 2.186 | -2.136 | -3.062 |

SMILES: C#C[C@H]1CC[C@H]1c1ccc(N)cc1

---

| atom | x (Å) | y (Å) | z (Å) |
| --- | --- | --- | --- |
| C1 | 0.276 | 1.521 | 1.275 |
| H2 | -2.339 | -1.225 | 1.956 |
| H3 | -0.375 | -0.103 | -0.954 |
| H4 | 1.464 | -3.207 | -2.374 |
| C5 | -0.230 | 0.110 | -2.014 |
| P6 | 1.224 | -0.817 | -2.688 |
| C7 | -0.268 | -0.675 | 2.125 |
| H8 | -2.389 | 3.382 | 0.518 |
| H9 | 3.308 | -1.130 | -1.499 |
| H10 | 1.999 | -0.734 | -0.360 |
| H11 | 2.742 | 0.535 | -1.355 |
| C12 | -1.049 | 1.742 | 0.905 |
| H13 | 1.017 | 2.283 | 1.074 |
| C14 | 0.665 | 0.332 | 1.880 |
| C15 | -1.981 | 0.737 | 1.170 |
| H16 | -0.196 | -2.790 | -2.797 |
| C17 | 2.428 | -0.508 | -1.337 |
| H18 | 1.702 | 0.178 | 2.152 |
| H19 | -0.598 | -2.405 | 3.132 |
| H20 | -1.115 | -0.190 | -2.573 |
| C21 | -1.435 | 2.982 | 0.170 |
| N22 | 0.132 | -1.904 | 2.656 |
| H23 | -0.677 | 3.754 | 0.274 |
| C24 | -1.602 | -0.454 | 1.768 |
| S25 | 0.024 | 1.890 | -2.259 |
| C26 | 0.660 | -2.494 | -2.190 |
| H27 | -3.014 | 0.880 | 0.881 |
| H28 | 0.967 | -1.860 | 3.216 |
| S29 | -1.723 | 2.702 | -1.618 |
| H30 | 0.385 | -2.532 | -1.134 |

SMILES: CP(C)CSSCc1ccc(N)cc1